Conformers (computed, isolated molecules, atoms numbered as in the SMILES, hydrogens last, ±0.1 kcal/mol)

C[C@H]1C[C@H]([Si](C)(C)C)O[C@H]2NCOC[C@H]12

conformer: shape | ΔE (kcal/mol)
1: C3-C4-Si5-C6 -166°; C1 on C2 equatorial; Si5 on C4 axial; N11 on C10 equatorial; C14 on C15 equatorial; O9 on C10 equatorial; C2 on C15 equatorial | 0.00
2: C3-C4-Si5-C6 -175° | 1.71
3: C3-C4-Si5-C6 -37°; C1 on C2 equatorial; Si5 on C4 axial; N11 on C10 equatorial; C14 on C15 equatorial; O9 on C10 equatorial; C2 on C15 equatorial | 3.06
4: C3-C4-Si5-C6 80° | 5.04
5: C3-C4-Si5-C6 -175° | 5.16

C[C@H]1C[C@H]([Si](C)(C)C)O[C@H]2NCOC[C@@H]12

1: C3-C4-Si5-C6 -167°; C1 on C2 equatorial; Si5 on C4 axial; N11 on C10 equatorial; C14 on C15 axial; O9 on C10 axial; C2 on C15 equatorial | 0.00
2: C3-C4-Si5-C6 -178°; C1 on C2 axial; Si5 on C4 equatorial; N11 on C10 axial; C14 on C15 equatorial; O9 on C10 equatorial; C2 on C15 axial | 0.15
3: C3-C4-Si5-C6 -59° | 3.78
4: C3-C4-Si5-C6 173° | 4.45
5: C3-C4-Si5-C6 -66° | 6.46

C[C@H]1C[C@H]([Si](C)(C)C)O[C@@H]2NCOC[C@H]12

1: C3-C4-Si5-C6 -37°; C1 on C2 equatorial; Si5 on C4 axial; N11 on C10 axial; C14 on C15 equatorial; O9 on C10 equatorial; C2 on C15 axial | 0.00
2: C3-C4-Si5-C6 67° | 0.47
3: C3-C4-Si5-C6 65° | 2.33
4: C3-C4-Si5-C6 174° | 2.59

C[C@H]1C[C@]1(CC(=O)c1ccccc1)/N=N/[C@H]1CCCN1

1: C3-C4-C5-C6 157°; C4-C5-C6-O7 -44°; C5-C6-C8-C9 -176°; C3-C4-N14-N15 147°; N14-N15-C16-C17 118° | 0.00
2: C3-C4-C5-C6 157°; C4-C5-C6-O7 -48°; C5-C6-C8-C9 -159°; C3-C4-N14-N15 149°; N14-N15-C16-C17 129° | 1.47
3: C3-C4-C5-C6 146°; C4-C5-C6-O7 -4°; C5-C6-C8-C9 177°; C3-C4-N14-N15 -35°; N14-N15-C16-C17 -124° | 3.53
4: C3-C4-C5-C6 156°; C4-C5-C6-O7 -70°; C5-C6-C8-C9 159°; C3-C4-N14-N15 -27°; N14-N15-C16-C17 122° | 4.43

C[C@H]1C[C@]1(CC(=O)c1ccccc1)/N=N/[C@@H]1CCCN1

1: C3-C4-C5-C6 -83°; C4-C5-C6-O7 46°; C5-C6-C8-C9 -3°; C3-C4-N14-N15 146°; N14-N15-C16-C17 -120° | 0.00
2: C3-C4-C5-C6 -83°; C4-C5-C6-O7 32°; C5-C6-C8-C9 169°; C3-C4-N14-N15 149°; N14-N15-C16-C17 124° | 0.31
3: C3-C4-C5-C6 157°; C4-C5-C6-O7 -47°; C5-C6-C8-C9 -170°; C3-C4-N14-N15 150°; N14-N15-C16-C17 -110° | 0.69
4: C3-C4-C5-C6 156°; C4-C5-C6-O7 -44°; C5-C6-C8-C9 -5°; C3-C4-N14-N15 146°; N14-N15-C16-C17 -121° | 1.22
5: C3-C4-C5-C6 -27°; C4-C5-C6-O7 107°; C5-C6-C8-C9 175°; C3-C4-N14-N15 -29°; N14-N15-C16-C17 118° | 2.74

C[C@H]1C[C@]1(CCO)P(C)C

1: C3-C4-C5-C6 150°; C4-C5-C6-O7 79°; C5-C6-O7-H21 -62°; C3-C4-P8-C9 -36° | 0.00
2: C3-C4-C5-C6 -89°; C4-C5-C6-O7 62°; C5-C6-O7-H21 -49°; C3-C4-P8-C9 53° | 1.23
3: C3-C4-C5-C6 146°; C4-C5-C6-O7 -179°; C5-C6-O7-H21 -175°; C3-C4-P8-C9 61° | 1.52
4: C3-C4-C5-C6 144°; C4-C5-C6-O7 -180°; C5-C6-O7-H21 -68°; C3-C4-P8-C9 59° | 1.66
5: C3-C4-C5-C6 -20°; C4-C5-C6-O7 -58°; C5-C6-O7-H21 -55°; C3-C4-P8-C9 -162° | 2.39